Enthalpies of isomers, calculated (isolated molecules, 298.15 K)

C6H9NO2 (±0.4 kcal/mol):

isomer: enthalpy above the lowest of these (kcal/mol)
- C#C[C@@H](CN)CC(=O)O: 21.0
- CC(=O)C[C@@H](C#N)CO: 1.1
- N#CCC[C@@H](C=O)CO: 7.2
- N#C[C@@H](C=O)CCCO: 10.2
- C#C[C@@H](CO)CC(N)=O: 20.4
- C#CC[C@@H](CO)C(N)=O: 20.2
- N#CC[C@@H](CO)[C@@H]1CO1: 30.1
- CO[C@@H](C=O)CCC#N: 18.0
- C=C(C)C[C@@H](C=O)N=O: 66.6
- C=CC[C@@H](C=O)C(N)=O: 0.0
- CC#CC[C@@H](CO)N=O: 85.6
- N#CC[C@@H](C=O)CCO: 7.8

C9H14F3N (±0.2 kcal/mol):

- FC(F)(F)N1CCC[C@@H]2CCC[C@@H]21: 0.0
- FC(F)(F)N1CCC[C@@H]2CCC[C@H]21: 0.2

C10H12O3 (±0.6 kcal/mol):

- C=CO[C@@H](/C=C/c1ccco1)CO: 26.8
- CC(=O)C/C=C\[C@@H](O)c1ccco1: 8.1
- C=CO[C@@H](C#CC)/C=C/C(=O)OC: 47.4
- OC/C=C\[C@@H](O)Oc1ccccc1: 0.0